Computed bond dissociation enthalpies (isolated molecules, 298.15 K, some bonds left out, from a machine-learned potential, ±0.6 kcal/mol)

**OC(O)(Cc1ccccc1)c1ccncc1**

bond: radicals formed | bond dissociation enthalpy (kcal/mol)
- C-C: O[C](O)c1ccncc1 + [CH2]c1ccccc1 (benzyl radical) | 66.9
- C-O: [OH] (hydroxyl radical) + O[C](Cc1ccccc1)c1ccncc1 | 88.4
- C-H: OC(O)([CH]c1ccccc1)c1ccncc1 + [H] (hydrogen atom) | 91.6
- C-C: O[C](O)Cc1ccccc1 + [c]1ccncc1 | 101.6
- C-C: [CH2]C(O)(O)c1ccncc1 + [c]1ccccc1 (phenyl radical) | 105.7
- C-H: OC(O)(Cc1ccccc1)c1c[c]ncc1 + [H] (hydrogen atom) | 107.4
- O-H: [O]C(O)(Cc1ccccc1)c1ccncc1 + [H] (hydrogen atom) | 107.7
- C-H: OC(O)(Cc1[c]cccc1)c1ccncc1 + [H] (hydrogen atom) | 112.6
- C-H: OC(O)(Cc1c[c]ccc1)c1ccncc1 + [H] (hydrogen atom) | 112.7
- C-H: OC(O)(Cc1cc[c]cc1)c1ccncc1 + [H] (hydrogen atom) | 112.9
- C-H: OC(O)(Cc1ccccc1)c1[c]cncc1 + [H] (hydrogen atom) | 114.1

**N#Cc1ccc(C#N)o1**

- C-H: N#Cc1[c]cc(C#N)o1 + [H] (hydrogen atom) | 121.8
- C-C: [C]#N + N#Cc1cc[c]o1 | 136.3

**COC(=O)C1CCCC1c1ccccc1**

- C-H: COC(=O)C1CCC[C]1c1ccccc1 + [H] (hydrogen atom) | 84.5
- C-O: [CH3] (methyl radical) + [O]C(=O)C1CCCC1c1ccccc1 | 87.7
- C-H: COC(=O)[C]1CCCC1c1ccccc1 + [H] (hydrogen atom) | 89.8
- C-C: CO[C]=O + [CH]1CCCC1c1ccccc1 | 90.9
- C-H: COC(=O)C1CC[CH]C1c1ccccc1 + [H] (hydrogen atom) | 96.3
- C-H: COC(=O)C1C[CH]CC1c1ccccc1 + [H] (hydrogen atom) | 96.5
- C-H: COC(=O)C1[CH]CCC1c1ccccc1 + [H] (hydrogen atom) | 97.0
- C-H: [CH2]OC(=O)C1CCCC1c1ccccc1 + [H] (hydrogen atom) | 99.5
- C-C: COC(=O)C1[CH]CCC1 + [c]1ccccc1 (phenyl radical) | 99.9
- C-O: C[O] (methoxy radical) + O=[C]C1CCCC1c1ccccc1 | 100.5
- C-H: COC(=O)C1CCCC1c1[c]cccc1 + [H] (hydrogen atom) | 111.7
- C-H: COC(=O)C1CCCC1c1c[c]ccc1 + [H] (hydrogen atom) | 112.5
- C-H: COC(=O)C1CCCC1c1cc[c]cc1 + [H] (hydrogen atom) | 112.9

**CN(C)C1CCCC(C(=O)O)O1**

- C-N: [CH3] (methyl radical) + C[N]C1CCCC(C(=O)O)O1 | 80.8
- C-N: C[N]C + O=C(O)C1CCC[CH]O1 | 82.3
- C-C: CN(C)C1CCC[CH]O1 + O=[C]O | 88.6
- C-H: CN(C)[C]1CCCC(C(=O)O)O1 + [H] (hydrogen atom) | 93.7
- C-H: [CH2]N(C)C1CCCC(C(=O)O)O1 + [H] (hydrogen atom) | 95.1
- C-H: CN(C)C1C[CH]CC(C(=O)O)O1 + [H] (hydrogen atom) | 99.4
- C-H: CN(C)C1[CH]CCC(C(=O)O)O1 + [H] (hydrogen atom) | 99.8
- C-H: CN(C)C1CC[CH]C(C(=O)O)O1 + [H] (hydrogen atom) | 100.7
- C-O: CN(C)C1CCCC([C]=O)O1 + [OH] (hydroxyl radical) | 109.9
- O-H: CN(C)C1CCCC(C([O])=O)O1 + [H] (hydrogen atom) | 110.7